## Vibrations, calculated (isolated molecules, harmonic)

### O=C(/C=C(/O)[C@H]1CO1)Cc1ccco1, C10H10O4

Harmonic vibrations (cm^-1): 19, 31, 52, 77, 87, 178, 180, 233, 273, 308, 326, 386, 390, 537, 604, 611, 645, 658, 696, 700, 749, 770, 792, 822, 851, 858, 878, 899, 911, 924, 950, 967, 1030, 1032, 1092, 1098, 1128, 1159, 1166, 1178, 1200, 1242, 1265, 1275, 1287, 1318, 1347, 1391, 1424, 1455, 1471, 1528, 1549, 1642, 1672, 1742, 3057, 3118, 3124, 3200, 3221, 3231, 3256, 3268, 3293, 3644
Zero-point energy: 487 kJ/mol
Entropy at 298.15 K (vibrations below 60 cm^-1 counted as 60): 473.2 J/(mol K)
Rotational constants (GHz): 1.520, 0.345, 0.317

### O=C(/C=C(\O)CCO)CC(F)F, C7H10F2O3

Harmonic vibrations (cm^-1): 15, 29, 61, 93, 126, 133, 177, 239, 256, 311, 365, 407, 440, 460, 472, 515, 568, 637, 700, 761, 798, 871, 902, 911, 969, 973, 986, 1056, 1075, 1101, 1112, 1148, 1177, 1216, 1222, 1232, 1252, 1334, 1365, 1390, 1398, 1407, 1434, 1445, 1466, 1469, 1485, 1521, 1650, 1686, 3012, 3055, 3073, 3109, 3115, 3124, 3127, 3143, 3233, 3818
Zero-point energy: 452 kJ/mol
Entropy at 298.15 K (vibrations below 60 cm^-1 counted as 60): 464.8 J/(mol K)
Rotational constants (GHz): 2.427, 0.336, 0.330

### O=C(/C=C(/O)CCO)CS, C6H10O3S

Harmonic vibrations (cm^-1): 27, 39, 50, 136, 155, 198, 213, 246, 256, 309, 347, 399, 436, 494, 590, 650, 683, 702, 767, 798, 828, 862, 898, 958, 988, 1009, 1062, 1094, 1127, 1182, 1220, 1255, 1259, 1298, 1317, 1353, 1387, 1445, 1467, 1478, 1483, 1530, 1676, 1737, 2702, 3035, 3044, 3080, 3089, 3146, 3153, 3189, 3637, 3857
Zero-point energy: 415 kJ/mol
Entropy at 298.15 K (vibrations below 60 cm^-1 counted as 60): 446.4 J/(mol K)
Rotational constants (GHz): 2.384, 0.476, 0.451

### O=C(/C=C(\O)CCO)Cc1ccccc1, C12H14O3

Harmonic vibrations (cm^-1): 10, 22, 26, 56, 124, 131, 140, 186, 254, 273, 316, 346, 400, 410, 444, 461, 480, 509, 557, 625, 638, 669, 711, 730, 768, 803, 846, 861, 865, 905, 926, 941, 962, 970, 989, 989, 1007, 1019, 1050, 1075, 1099, 1102, 1156, 1174, 1196, 1201, 1219, 1224, 1226, 1273, 1312, 1336, 1364, 1366, 1391, 1404, 1448, 1467, 1468, 1472, 1489, 1521, 1534, 1633, 1652, 1657, 1692, 3008, 3048, 3052, 3106, 3110, 3113, 3126, 3170, 3172, 3188, 3197, 3209, 3225, 3812
Zero-point energy: 629 kJ/mol
Entropy at 298.15 K (vibrations below 60 cm^-1 counted as 60): 498.1 J/(mol K)
Rotational constants (GHz): 1.032, 0.291, 0.257

### O=C(/C=C(/O)CCl)CC1CC1, C8H11ClO2

Harmonic vibrations (cm^-1): 17, 36, 65, 93, 130, 176, 194, 257, 284, 354, 369, 397, 497, 545, 548, 578, 717, 772, 778, 812, 842, 853, 873, 908, 927, 944, 978, 1013, 1051, 1075, 1098, 1133, 1159, 1188, 1201, 1230, 1253, 1266, 1290, 1306, 1362, 1431, 1448, 1457, 1463, 1476, 1522, 1658, 1734, 3016, 3057, 3124, 3142, 3147, 3181, 3185, 3194, 3228, 3242, 3697
Zero-point energy: 466 kJ/mol
Entropy at 298.15 K (vibrations below 60 cm^-1 counted as 60): 453.4 J/(mol K)
Rotational constants (GHz): 2.826, 0.343, 0.316

### O=C(/C=C(\O)CCl)CC1CC1, C8H11ClO2

Harmonic vibrations (cm^-1): 24, 49, 67, 82, 136, 163, 184, 269, 298, 363, 419, 429, 496, 554, 644, 724, 782, 802, 818, 825, 849, 903, 941, 942, 953, 963, 983, 1010, 1052, 1080, 1105, 1139, 1186, 1202, 1204, 1223, 1248, 1272, 1301, 1326, 1409, 1419, 1455, 1474, 1477, 1481, 1520, 1657, 1702, 3043, 3090, 3109, 3138, 3145, 3147, 3150, 3166, 3232, 3243, 3245
Zero-point energy: 468 kJ/mol
Entropy at 298.15 K (vibrations below 60 cm^-1 counted as 60): 450.6 J/(mol K)
Rotational constants (GHz): 1.519, 0.457, 0.380